Calculated reaction enthalpies from bond strengths (gas phase, 298.15 K, bond dissociation enthalpies in kJ/mol, ±2 kJ/mol)

C=CCCOCCCl + S -> SCCOCCCl + C=C: ΔH 25.4 kJ/mol
  broken: C-C in C=CCCOCCCl 423.0, S-H in S 380.5
  formed: C-S in SCCOCCCl 316.0, C-H in C=C 462.1